Computed reaction energies (isolated molecules, 298.15 K, ±4 kJ/mol):

reaction,type,reaction enthalpy (kJ/mol)
NNc1c[nH]nc1S(N)(=O)=O + ClCl -> NNc1c(S(N)(=O)=O)n[nH]c1Cl + Cl,chlorination of the aromatic ring,-102
NNc1cc(C(=O)Nc2cccc(F)c2)ccn1 + O[N+](=O)[O-] -> NNc1cc(C(=O)Nc2cc(F)ccc2[N+](=O)[O-])ccn1 + O,nitration of the aromatic ring with nitric acid,-127
NNc1cc(C(=O)Nc2cccc(F)c2)ccn1 + C -> Cc1ccnc(NN)c1 + O=CNc1cccc(F)c1,exchange of groups with methane,29
NNc1cc(C(F)F)cnc1C(O)N=Nc1cccnn1 + ClCl -> NNc1cc(C(F)F)cnc1C(O)N=Nc1cc(Cl)cnn1 + Cl,chlorination of the aromatic ring,-111
NNc1cc(C(F)F)cnc1C(O)N=Nc1cccnn1 + C -> Cc1ncc(C(F)F)cc1NN + OCN=Nc1cccnn1,exchange of groups with methane,27
NNc1cc(C=O)ccc1N + C#N -> N#CC(O)c1ccc(N)c(NN)c1,addition of hydrogen cyanide to the carbonyl group,-32
NNc1cc(C=O)ccc1N + O[N+](=O)[O-] -> NNc1cc(C=O)cc([N+](=O)[O-])c1N + O,nitration of the aromatic ring with nitric acid,-129
NNc1cc(CC(=O)c2nnc(Cl)c(C(N)=O)n2)nc(NN)c1 + C -> CC(=O)c1nnc(Cl)c(C(N)=O)n1 + Cc1cc(NN)cc(NN)n1,exchange of groups with methane,14
NNc1cc(CC(=O)c2nnc(Cl)c(C(N)=O)n2)nc(NN)c1 + ClCl -> NNc1cc(NN)nc(C(Cl)C(=O)c2nnc(Cl)c(C(N)=O)n2)c1 + Cl,chlorination of a saturated carbon,-103
NNc1cc(F)cnn1 + O[N+](=O)[O-] -> NNc1nncc(F)c1[N+](=O)[O-] + O,nitration of the aromatic ring with nitric acid,-86
NNc1cc(F)cnn1 + ClCl -> NNc1nncc(F)c1Cl + Cl,chlorination of the aromatic ring,-111